**Interaction energies of C[C@@H](F)[N+](=O)[O-] and O=c1cccc[nH]1 (2-pyridone), O···H (calculated, isolated molecules, molecules kept rigid in the shapes that they have in contact, zero with the same shapes far apart, ±0.1 kcal/mol)**

distance (Å)  interaction energy (kcal/mol)
1.58          -4.2
1.78          -9.6
1.98          -10.8
2.18          -10.2
2.38          -8.9
2.68          -6.9
2.98          -5.3
3.48          -3.4
3.98          -2.3
4.98          -1.2
5.98          -0.7
7.98          -0.3